## Computed electron affinities of radicals (isolated molecules, 298.15 K, machine-learned potential, ±1.8 kJ/mol)

radical: anion; electron affinity (kJ/mol)
[CH2]C(=O)ON1CCCC1: [CH2-]C(=O)ON1CCCC1; 170
[C]#CCl: [C-]#CCl; 324